Calculated positions (Å), a molecule relaxed and distorted. Atoms in the order of the SMILES, hydrogens last

## C=CCc1ccncn1

0.42 eV higher:
17
positions
C 1.35 -1.49 -2.20
C 1.13 -1.38 -0.89
C -0.24 -1.32 -0.27
C -0.44 -0.04 0.49
C -0.63 1.17 -0.16
C -0.79 2.30 0.62
N -0.76 2.25 1.96
C -0.57 1.05 2.37
N -0.41 -0.10 1.83
H 0.52 -1.56 -2.90
H 2.35 -1.52 -2.61
H 1.97 -1.31 -0.21
H -0.99 -1.41 -1.05
H -0.37 -2.14 0.43
H -0.64 1.23 -1.24
H -0.95 3.27 0.18
H -0.54 0.99 3.56

Relaxed:
17
positions
C 1.35 -1.49 -2.20
C 1.13 -1.38 -0.89
C -0.24 -1.32 -0.27
C -0.44 -0.04 0.49
C -0.63 1.17 -0.16
C -0.79 2.30 0.62
N -0.76 2.25 1.96
C -0.57 1.05 2.48
N -0.41 -0.10 1.83
H 0.52 -1.56 -2.90
H 2.35 -1.52 -2.61
H 1.97 -1.31 -0.21
H -0.99 -1.41 -1.05
H -0.37 -2.14 0.43
H -0.64 1.23 -1.24
H -0.95 3.27 0.18
H -0.54 0.99 3.56